**Tautomers, calculated (isolated molecules, 298.15 K, from a machine-learned potential, ±0.6 kcal/mol)**

tautomer A: tautomer B, ΔH (A to B) (kcal/mol), ΔG (A to B) (kcal/mol), B at equilibrium (%)
- Nc1cnc(-c2ccccc2)cn1: N=c1cnc(-c2ccccc2)c[nH]1, 14.8, 14.8, <1
- O=C1CC(c2ccc([N+](=O)[O-])cc2)N1: O=[N+]([O-])c1ccc(C2CC(O)=N2)cc1, 14.8, 15.0, <1
- O=C1CC(c2ccc([N+](=O)[O-])cc2)N1: O=[N+]([O-])c1ccc(C2C=C(O)N2)cc1, 30.8, 30.8, <1
- CC(=O)Oc1cccc(C=CCBr)c1: C=C(O)Oc1cccc(C=CCBr)c1, 25.3, 25.8, <1
- CC(C)C(N)NC(=O)c1ccccc1: CC(C)C(N)N=C(O)c1ccccc1, 9.3, 9.9, <1
- CC(C)CNC(=O)CC1CO1: CC(C)CN=C(O)CC1CO1, 13.7, 14.4, <1
- CC(C)CNC(=O)CC1CO1: CC(C)CNC(O)=CC1CO1, 20.8, 21.2, <1
- CC(C)(C)C1COC(=O)C1CO: CC(C)(C)C1COC(O)=C1CO, 24.4, 24.0, <1
- CCC(=O)C(=O)c1ccc(C(F)(F)F)cc1: C=CC(O)C(=O)c1ccc(C(F)(F)F)cc1, 11.7, 12.6, <1
- CCC(=O)C(=O)c1ccc(C(F)(F)F)cc1: CC=C(O)C(=O)c1ccc(C(F)(F)F)cc1, 1.8, 2.2, 2
- CCC(=O)C(=O)c1ccc(C(F)(F)F)cc1: C=CC(=O)C(O)c1ccc(C(F)(F)F)cc1, 10.6, 11.2, <1
- CCC(=O)C(=O)c1ccc(C(F)(F)F)cc1: C=CC(O)=C(O)c1ccc(C(F)(F)F)cc1, 14.5, 15.6, <1
- CC(=O)c1csc(S)n1: CC(=O)c1csc(=S)[nH]1, -3.6, -3.2, >99
- CC(=O)c1csc(S)n1: C=C(O)c1csc(=S)[nH]1, 9.8, 10.8, <1
- CC(=O)c1csc(S)n1: C=C(O)c1csc(S)n1, 10.9, 11.5, <1